# Calculated bonds broken and formed (isolated molecules, 298.15 K, bond dissociation enthalpies in kJ/mol, from a machine-learned potential, ±2 kJ/mol)

COCC(O)CC(C)(C)C + hydrogen fluoride, F → CC(C)(C)CC(O)F + dimethyl ether, COC; broken C-C in COCC(O)CC(C)(C)C 351.7, F-H in hydrogen fluoride, F 570.3; formed C-F in CC(C)(C)CC(O)F 491.1, C-H in dimethyl ether, COC 402.0; ΔH 922.0 - 893.1 = 28.9 kJ/mol